Computed positions (Å), displacements from the relaxed shape (Å), forces (eV/Å, ±0.009) and work on the way back, half of force times distance (eV), a distorted molecule. Atoms in the order of the SMILES, hydrogens last

O=[N+]([O-])c1ccc(/C=C/C=C\C=C/C(F)F)cc1:

O1: at (-3.573, -1.337, -5.626); moved by (-0.048, 0.002, -0.017); force (0.860, 1.130, -1.239); work (0.009)
N2: at (-2.794, -0.426, -5.284); moved by (0.027, 0.017, -0.116); force (-2.476, -5.557, 6.515); work (0.459)
O3: at (-2.471, 0.568, -5.741); moved by (0.019, 0.012, 0.048); force (1.228, 4.628, -4.450); work (0.067)
C4: at (-2.389, -0.556, -3.838); moved by (-0.055, 0.021, -0.047); force (1.822, -1.566, 3.774); work (0.155)
C5: at (-1.505, 0.384, -3.249); moved by (0.028, -0.042, 0.012); force (-1.090, 2.652, -4.002); work (0.095)
C6: at (-1.007, 0.368, -2.012); moved by (0.072, 0.071, -0.052); force (-2.133, -5.312, 2.951); work (0.342)
C7: at (-1.436, -0.899, -1.203); moved by (-0.023, -0.075, -0.016); force (3.075, 4.270, 1.131); work (0.205)
C8: at (-0.940, -1.012, 0.199); moved by (0.007, -0.007, 0.014); force (-1.015, -0.327, -2.111); work (0.017)
C9: at (0.024, -0.307, 0.758); moved by (-0.001, -0.006, -0.037); force (1.616, 0.540, 1.157); work (0.024)
C10: at (0.481, -0.604, 2.137); moved by (0.069, -0.045, -0.025); force (-2.903, -0.343, -1.461); work (0.074)
C11: at (1.352, 0.119, 2.816); moved by (-0.032, 0.046, -0.043); force (2.463, -0.243, 2.852); work (0.106)
C12: at (2.285, 1.169, 2.300); moved by (0.061, 0.034, -0.042); force (-4.492, -3.353, -0.823); work (0.177)
C13: at (3.197, 1.763, 2.941); moved by (-0.002, -0.009, -0.067); force (3.025, 1.501, 4.833); work (0.172)
C14: at (3.572, 1.481, 4.417); moved by (-0.029, -0.022, 0.003); force (0.729, 3.159, -1.737); work (0.048)
F15: at (4.796, 0.991, 4.426); moved by (-0.044, 0.055, -0.017); force (1.517, -0.987, -0.015); work (0.060)
F16: at (3.716, 2.719, 5.092); moved by (0.017, 0.040, 0.002); force (-0.729, -1.086, -0.704); work (0.029)
C17: at (-2.220, -1.865, -1.735); moved by (0.014, -0.059, 0.020); force (0.751, 0.673, 1.744); work (-0.003)
C18: at (-2.677, -1.657, -2.947); moved by (0.021, 0.037, 0.110); force (-2.203, 0.828, -7.926); work (0.444)
H19: at (-1.372, 1.281, -3.900); moved by (-0.085, -0.004, -0.035); force (0.379, -0.657, 0.671); work (0.027)
H20: at (-0.478, 1.120, -1.498); moved by (-0.005, 0.035, 0.040); force (0.540, 0.740, 0.048); work (-0.013)
H21: at (-1.410, -1.788, 0.750); moved by (0.020, 0.012, 0.004); force (-0.282, -0.678, 0.606); work (0.006)
H22: at (0.530, 0.493, 0.217); moved by (-0.014, 0.017, -0.032); force (-0.128, -0.282, 0.070); work (0.003)
H23: at (-0.204, -1.355, 2.626); moved by (-0.063, -0.012, -0.042); force (1.249, 0.718, -0.249); work (0.038)
H24: at (1.523, -0.261, 3.887); moved by (-0.022, -0.011, 0.009); force (-0.226, 0.881, -1.602); work (0.010)
H25: at (2.066, 1.419, 1.319); moved by (0.010, -0.022, 0.001); force (-0.043, 0.637, -1.850); work (0.008)
H26: at (3.812, 2.548, 2.585); moved by (0.034, 0.003, 0.064); force (0.412, 0.532, -0.701); work (0.015)
H27: at (2.971, 0.869, 4.993); moved by (0.042, 0.013, 0.021); force (-1.487, -1.004, 1.000); work (0.027)
H28: at (-2.526, -2.727, -1.224); moved by (-0.019, -0.055, -0.058); force (-0.130, -0.962, 0.879); work (-0.002)
H29: at (-3.255, -2.369, -3.523); moved by (0.071, 0.078, -0.019); force (-0.328, -0.534, 0.640); work (0.039)

Sum of the work: 2.636 eV. Energy above the relaxed shape: 2.693 eV